Relaxed molecules: calculated positions (Å); atoms in the order of the SMILES, hydrogens last

**O[C@@H](Cl)/C=C\Oc1ccccc1**

| atom | x (Å) | y (Å) | z (Å) |
| --- | --- | --- | --- |
| O1 | -0.407 | -0.275 | 3.381 |
| C2 | -0.213 | -1.597 | 3.071 |
| Cl3 | -1.804 | -2.407 | 2.628 |
| C4 | 0.745 | -1.878 | 1.960 |
| C5 | 0.952 | -1.093 | 0.906 |
| O6 | 0.331 | 0.123 | 0.782 |
| C7 | 0.103 | 0.585 | -0.499 |
| C8 | -0.150 | -0.274 | -1.558 |
| C9 | -0.396 | 0.269 | -2.818 |
| C10 | -0.402 | 1.644 | -3.006 |
| C11 | -0.162 | 2.489 | -1.926 |
| C12 | 0.095 | 1.964 | -0.667 |
| H13 | -0.455 | 0.222 | 2.557 |
| H14 | 0.078 | -2.106 | 3.984 |
| H15 | 1.292 | -2.808 | 2.005 |
| H16 | 1.646 | -1.341 | 0.115 |
| H17 | -0.180 | -1.342 | -1.402 |
| H18 | -0.596 | -0.393 | -3.648 |
| H19 | -0.599 | 2.056 | -3.985 |
| H20 | -0.168 | 3.560 | -2.064 |
| H21 | 0.292 | 2.602 | 0.182 |

Double bond: C4=C5
Aromatic bonds: C7:C8, C7:C12, C8:C9, C9:C10, C10:C11, C11:C12

Angles: O1–C2–Cl3 111°, O1–C2–C4 116°, Cl3–C2–C4 107°, C2–C4–C5 125°, C4–C5–O6 122°, C5–O6–C7 117°, O6–C7–C8 122°, O6–C7–C12 116°, C8–C7–C12 121°, C7–C8–C9 119°, C8–C9–C10 121°, C9–C10–C11 120°, C10–C11–C12 120°, C7–C12–C11 119°

**C1=C[C@@H]2C=C(c3ccncc3)[C@H](C1)C2**

| atom | x (Å) | y (Å) | z (Å) |
| --- | --- | --- | --- |
| C1 | -2.581 | -0.975 | 0.218 |
| C2 | -2.901 | 0.320 | 0.311 |
| C3 | -1.910 | 1.290 | 0.921 |
| C4 | -0.759 | 1.452 | -0.055 |
| C5 | 0.141 | 0.472 | 0.139 |
| C6 | 1.341 | 0.200 | -0.652 |
| C7 | 1.878 | 1.141 | -1.536 |
| C8 | 3.018 | 0.827 | -2.258 |
| N9 | 3.665 | -0.342 | -2.169 |
| C10 | 3.154 | -1.235 | -1.322 |
| C11 | 2.017 | -1.017 | -0.551 |
| C12 | -0.345 | -0.423 | 1.269 |
| C13 | -1.264 | -1.523 | 0.707 |
| C14 | -1.198 | 0.566 | 2.071 |
| H15 | -3.274 | -1.675 | -0.231 |
| H16 | -3.845 | 0.686 | -0.070 |
| H17 | -2.385 | 2.226 | 1.207 |
| H18 | -0.753 | 2.173 | -0.861 |
| H19 | 1.423 | 2.114 | -1.652 |
| H20 | 3.443 | 1.549 | -2.943 |
| H21 | 3.680 | -2.179 | -1.251 |
| H22 | 1.665 | -1.795 | 0.111 |
| H23 | 0.468 | -0.861 | 1.847 |
| H24 | -0.771 | -2.052 | -0.114 |
| H25 | -1.453 | -2.272 | 1.482 |
| H26 | -1.892 | 0.079 | 2.756 |
| H27 | -0.559 | 1.255 | 2.623 |

Double bonds: C1=C2, C4=C5
Aromatic bonds: C6:C7, C6:C11, C7:C8, C8:N9, N9:C10, C10:C11

Angles: C2–C1–C13 123°, C1–C2–C3 119°, C2–C3–C4 108°, C2–C3–C14 108°, C4–C3–C14 100°, C3–C4–C5 110°, C4–C5–C6 127°, C4–C5–C12 109°, C6–C5–C12 124°, C5–C6–C7 122°, C5–C6–C11 121°, C7–C6–C11 117°, C6–C7–C8 120°, C7–C8–N9 124°, C8–N9–C10 116°, N9–C10–C11 124°, C6–C11–C10 120°, C5–C12–C13 110°, C5–C12–C14 101°, C13–C12–C14 109°, C1–C13–C12 112°, C3–C14–C12 100°

**CS(=O)(=O)C(=O)CCC(=O)CC#N**

| atom | x (Å) | y (Å) | z (Å) |
| --- | --- | --- | --- |
| C1 | -2.332 | 0.811 | -2.309 |
| S2 | -1.275 | 0.930 | -0.907 |
| O3 | -1.676 | -0.057 | 0.060 |
| O4 | -1.152 | 2.304 | -0.504 |
| C5 | 0.371 | 0.459 | -1.603 |
| O6 | 0.418 | 0.129 | -2.752 |
| C7 | 1.541 | 0.642 | -0.674 |
| C8 | 1.281 | 0.218 | 0.765 |
| C9 | 0.820 | -1.217 | 0.846 |
| O10 | 0.892 | -1.969 | -0.095 |
| C11 | 0.200 | -1.684 | 2.158 |
| C12 | 0.859 | -1.125 | 3.334 |
| N13 | 1.411 | -0.663 | 4.239 |
| H14 | -3.318 | 1.085 | -1.937 |
| H15 | -1.996 | 1.506 | -3.071 |
| H16 | -2.322 | -0.212 | -2.673 |
| H17 | 2.365 | 0.084 | -1.114 |
| H18 | 1.788 | 1.706 | -0.696 |
| H19 | 0.547 | 0.860 | 1.257 |
| H20 | 2.199 | 0.314 | 1.350 |
| H21 | -0.840 | -1.351 | 2.137 |
| H22 | 0.219 | -2.770 | 2.188 |

Double bonds: S2=O3, S2=O4, C5=O6, C9=O10
Triple bond: C12#N13

Angles: C1–S2–O3 109°, C1–S2–O4 110°, C1–S2–C5 103°, O3–S2–O4 119°, O3–S2–C5 109°, O4–S2–C5 106°, S2–C5–O6 118°, S2–C5–C7 115°, O6–C5–C7 127°, C5–C7–C8 115°, C7–C8–C9 112°, C8–C9–O10 122°, C8–C9–C11 117°, O10–C9–C11 120°, C9–C11–C12 113°, C11–C12–N13 178°

**COc1ccc([C@@H](C[SiH3])CC=O)cc1**

| atom | x (Å) | y (Å) | z (Å) |
| --- | --- | --- | --- |
| C1 | 1.528 | -2.840 | -3.534 |
| O2 | 2.246 | -1.979 | -2.671 |
| C3 | 1.534 | -1.358 | -1.692 |
| C4 | 2.256 | -0.496 | -0.868 |
| C5 | 1.614 | 0.185 | 0.153 |
| C6 | 0.245 | 0.031 | 0.383 |
| C7 | -0.449 | 0.802 | 1.481 |
| C8 | -1.518 | 1.755 | 0.921 |
| Si9 | -0.863 | 2.985 | -0.334 |
| C10 | -1.044 | -0.147 | 2.520 |
| C11 | -1.440 | 0.510 | 3.812 |
| O12 | -1.217 | 1.662 | 4.096 |
| C13 | -0.458 | -0.835 | -0.448 |
| C14 | 0.169 | -1.532 | -1.479 |
| H15 | 1.093 | -3.677 | -2.985 |
| H16 | 0.739 | -2.301 | -4.059 |
| H17 | 2.250 | -3.214 | -4.251 |
| H18 | 3.315 | -0.374 | -1.047 |
| H19 | 2.185 | 0.855 | 0.784 |
| H20 | 0.304 | 1.409 | 1.990 |
| H21 | -2.322 | 1.175 | 0.456 |
| H22 | -1.967 | 2.317 | 1.743 |
| H23 | -1.895 | 4.008 | -0.606 |
| H24 | -0.505 | 2.332 | -1.609 |
| H25 | 0.339 | 3.653 | 0.207 |
| H26 | -0.329 | -0.935 | 2.782 |
| H27 | -1.921 | -0.669 | 2.124 |
| H28 | -1.953 | -0.150 | 4.536 |
| H29 | -1.522 | -0.976 | -0.306 |
| H30 | -0.413 | -2.195 | -2.102 |

Double bond: C11=O12
Aromatic bonds: C3:C4, C3:C14, C4:C5, C5:C6, C6:C13, C13:C14

Angles: C1–O2–C3 117°, O2–C3–C4 116°, O2–C3–C14 124°, C4–C3–C14 120°, C3–C4–C5 120°, C4–C5–C6 121°, C5–C6–C7 121°, C5–C6–C13 118°, C7–C6–C13 121°, C6–C7–C8 112°, C6–C7–C10 111°, C8–C7–C10 111°, C7–C8–Si9 114°, C7–C10–C11 115°, C10–C11–O12 125°, C6–C13–C14 122°, C3–C14–C13 119°